A relaxed molecule, calculated positions (Å). Atoms in the order of the SMILES, hydrogens last

{"atoms": ["C", "C", "C", "S", "C", "C", "P", "C", "C", "C", "C", "O", "H", "H", "H", "H", "H", "H", "H", "H", "H", "H", "H", "H", "H", "H", "H"],
 "positions": [[1.933, 3.05, 1.163], [0.758, 2.542, 1.535], [0.525, 1.111, 1.911], [-0.817, 0.374, 0.913], [-0.15, 0.56, -0.695], [-0.388, -0.313, -1.684], [-1.256, -1.894, -1.486], [-2.997, -1.325, -1.292], [-1.314, -2.39, -3.255], [1.747, 0.242, 1.831], [1.975, -0.826, 2.794], [2.703, 0.408, 2.881], [2.831, 2.448, 1.127], [2.024, 4.096, 0.91], [-0.117, 3.179, 1.577], [0.13, 1.066, 2.929], [0.421, 1.466, -0.862], [0.014, -0.077, -2.665], [-3.283, -0.616, -2.068], [-3.123, -0.859, -0.315], [-3.653, -2.194, -1.338], [-1.905, -3.299, -3.353], [-1.751, -1.614, -3.886], [-0.306, -2.607, -3.604], [2.183, 0.141, 0.842], [2.564, -1.686, 2.509], [1.249, -0.983, 3.583]]}

Bonds of each atom but hydrogen, with their lengths:
C1: C2 1.333, H13 1.082, H14 1.080
C2: C1 1.333, C3 1.498, H15 1.083
C3: C2 1.498, S4 1.828, C10 1.502, H16 1.093
S4: C3 1.828, C5 1.751
C5: S4 1.751, C6 1.340, H17 1.084
C6: C5 1.340, P7 1.814, H18 1.086
P7: C6 1.814, C8 1.842, C9 1.838
C8: P7 1.842, H19 1.089, H20 1.090, H21 1.090
C9: P7 1.838, H22 1.089, H23 1.091, H24 1.089
C10: C3 1.502, C11 1.456, O12 1.430, H25 1.086
C11: C10 1.456, O12 1.435, H26 1.081, H27 1.084
O12: C10 1.430, C11 1.435

Double bonds: C1=C2, C5=C6

C3 [C@@H]: H16, S4, C10 clockwise seen from C2
C5=C6 Z: S4 and P7 on the same side

SMILES: C=C[C@@H](S/C=C\P(C)C)[C@@H]1CO1